Conformers of C[C@@H](N=[N+]=[N-])c1ccco1, calculated (isolated molecules, atoms numbered as in the SMILES, hydrogens last, ±0.4 kJ/mol):

conformer,shape,energy above the lowest (kJ/mol)
1,C1-C2-N3-N4 69°; C1-C2-C6-C7 -20°,0.0
2,C1-C2-N3-N4 59°; C1-C2-C6-C7 129°,0.6
3,C1-C2-N3-N4 -172°; C1-C2-C6-C7 -107°,1.3